## Conformers, calculated (gas phase, atoms numbered as in the SMILES, hydrogens last, ±0.1 kcal/mol)

### C=Cc1nccc(-c2ccc([N+](=O)[O-])cc2)n1

{"conformer": "1", "shape": "C1-C2-C3-N4 0°; C6-C7-C8-C9 24°; C10-C11-N12-O13 -178°", "energy_above_the_lowest_kcal_per_mol": 0.00}
{"conformer": "2", "shape": "C1-C2-C3-N4 -177°; C6-C7-C8-C9 -154°; C10-C11-N12-O13 -178°", "energy_above_the_lowest_kcal_per_mol": 0.06}

### C=Cc1nccc(Br)n1

{"conformer": "1", "shape": "C1-C2-C3-N4 180°", "energy_above_the_lowest_kcal_per_mol": 0.00}
{"conformer": "2", "shape": "C1-C2-C3-N4 0°", "energy_above_the_lowest_kcal_per_mol": 0.20}